Reaction enthalpies from bond strengths, calculated (gas phase, 298.15 K, bond dissociation enthalpies in kcal/mol, machine-learned potential, ±0.6 kcal/mol):

OCc1cc(C(F)(F)F)no1 + chloromethane (CCl) → ethanol (CCO) + FC(F)(F)c1cc(Cl)on1: ΔH 4.7 kcal/mol
  broken: C-C in OCc1cc(C(F)(F)F)no1 107.9, C-Cl in chloromethane (CCl) 83.6
  formed: C-C in ethanol (CCO) 87.0, C-Cl in FC(F)(F)c1cc(Cl)on1 99.8